Computed conformers (gas phase, atoms numbered as in the SMILES, hydrogens last, ±0.004 eV)

CSCO[SiH2]C=O

| conformer | shape | ΔE (eV) |
| --- | --- | --- |
| 1 | C1-S2-C3-O4 69°; S2-C3-O4-Si5 57°; C3-O4-Si5-C6 -80°; O4-Si5-C6-O7 174° | 0.000 |
| 2 | C1-S2-C3-O4 66°; S2-C3-O4-Si5 81°; C3-O4-Si5-C6 -29°; O4-Si5-C6-O7 89° | 0.092 |
| 3 | C1-S2-C3-O4 -68°; S2-C3-O4-Si5 -153°; C3-O4-Si5-C6 -64°; O4-Si5-C6-O7 9° | 0.100 |
| 4 | C1-S2-C3-O4 67°; S2-C3-O4-Si5 -162°; C3-O4-Si5-C6 -62°; O4-Si5-C6-O7 11° | 0.108 |

CSCO[SiH2]N

| conformer | shape | ΔE (eV) |
| --- | --- | --- |
| 1 | C1-S2-C3-O4 62°; S2-C3-O4-Si5 57°; C3-O4-Si5-N6 -86°; O4-Si5-N6-H14 -86° | 0.000 |
| 2 | C1-S2-C3-O4 -64°; S2-C3-O4-Si5 -59°; C3-O4-Si5-N6 -154°; O4-Si5-N6-H14 63° | 0.054 |
| 3 | C1-S2-C3-O4 -65°; S2-C3-O4-Si5 -161°; C3-O4-Si5-N6 57°; O4-Si5-N6-H14 -106° | 0.095 |
| 4 | C1-S2-C3-O4 -66°; S2-C3-O4-Si5 164°; C3-O4-Si5-N6 -59°; O4-Si5-N6-H14 102° | 0.105 |
| 5 | C1-S2-C3-O4 -65°; S2-C3-O4-Si5 -177°; C3-O4-Si5-N6 177°; O4-Si5-N6-H14 -71° | 0.132 |

CSCO[SiH2]c1ccc([N+](=O)[O-])cc1

| conformer | shape | ΔE (eV) |
| --- | --- | --- |
| 1 | C1-S2-C3-O4 -67°; S2-C3-O4-Si5 -48°; C3-O4-Si5-C6 89°; O4-Si5-C6-C7 72°; C8-C9-N10-O11 -1° | 0.000 |
| 2 | C1-S2-C3-O4 -66°; S2-C3-O4-Si5 -50°; C3-O4-Si5-C6 -45°; O4-Si5-C6-C7 -75°; C8-C9-N10-O11 -1° | 0.007 |
| 3 | C1-S2-C3-O4 -65°; S2-C3-O4-Si5 -46°; C3-O4-Si5-C6 -163°; O4-Si5-C6-C7 20°; C8-C9-N10-O11 1° | 0.038 |
| 4 | C1-S2-C3-O4 -65°; S2-C3-O4-Si5 -119°; C3-O4-Si5-C6 51°; O4-Si5-C6-C7 40°; C8-C9-N10-O11 -1° | 0.082 |

CSCO[SiH2]c1ccccc1

| conformer | shape | ΔE (eV) |
| --- | --- | --- |
| 1 | C1-S2-C3-O4 -66°; S2-C3-O4-Si5 -48°; C3-O4-Si5-C6 89°; O4-Si5-C6-C7 77° | 0.000 |
| 2 | C1-S2-C3-O4 69°; S2-C3-O4-Si5 -136°; C3-O4-Si5-C6 61°; O4-Si5-C6-C7 -99° | 0.083 |
| 3 | C1-S2-C3-O4 -68°; S2-C3-O4-Si5 146°; C3-O4-Si5-C6 -55°; O4-Si5-C6-C7 -69° | 0.087 |
| 4 | C1-S2-C3-O4 -65°; S2-C3-O4-Si5 -164°; C3-O4-Si5-C6 56°; O4-Si5-C6-C7 -131° | 0.098 |
| 5 | C1-S2-C3-O4 66°; S2-C3-O4-Si5 -178°; C3-O4-Si5-C6 -58°; O4-Si5-C6-C7 -67° | 0.105 |

CS[SiH2]OCCF

| conformer | shape | ΔE (eV) |
| --- | --- | --- |
| 1 | C1-S2-Si3-O4 -60°; S2-Si3-O4-C5 -50°; Si3-O4-C5-C6 144°; O4-C5-C6-F7 -70° | 0.000 |
| 2 | C1-S2-Si3-O4 94°; S2-Si3-O4-C5 -38°; Si3-O4-C5-C6 -85°; O4-C5-C6-F7 68° | 0.034 |
| 3 | C1-S2-Si3-O4 -67°; S2-Si3-O4-C5 -62°; Si3-O4-C5-C6 -179°; O4-C5-C6-F7 69° | 0.049 |
| 4 | C1-S2-Si3-O4 -62°; S2-Si3-O4-C5 -59°; Si3-O4-C5-C6 160°; O4-C5-C6-F7 178° | 0.065 |
| 5 | C1-S2-Si3-O4 65°; S2-Si3-O4-C5 65°; Si3-O4-C5-C6 111°; O4-C5-C6-F7 177° | 0.080 |

CS[SiH2]OCc1ccc(N)cc1

| conformer | shape | ΔE (eV) |
| --- | --- | --- |
| 1 | C1-S2-Si3-O4 -59°; S2-Si3-O4-C5 -52°; Si3-O4-C5-C6 97°; O4-C5-C6-C7 60°; C8-C9-N10-H22 -27° | 0.000 |
| 2 | C1-S2-Si3-O4 -82°; S2-Si3-O4-C5 89°; Si3-O4-C5-C6 -72°; O4-C5-C6-C7 133°; C8-C9-N10-H22 26° | 0.021 |
| 3 | C1-S2-Si3-O4 -61°; S2-Si3-O4-C5 -54°; Si3-O4-C5-C6 -56°; O4-C5-C6-C7 -73°; C8-C9-N10-H22 -26° | 0.022 |
| 4 | C1-S2-Si3-O4 61°; S2-Si3-O4-C5 59°; Si3-O4-C5-C6 -167°; O4-C5-C6-C7 140°; C8-C9-N10-H22 -26° | 0.075 |
| 5 | C1-S2-Si3-O4 -65°; S2-Si3-O4-C5 -62°; Si3-O4-C5-C6 171°; O4-C5-C6-C7 131°; C8-C9-N10-H22 27° | 0.086 |